## Calculated vibrations (isolated molecules, harmonic)

### NC(=O)c1ncc(C2CC2)cn1, C8H9N3O

Vibrational wavenumbers, cm⁻¹: 39, 53, 89, 138, 210, 234, 249, 324, 376, 413, 422, 511, 536, 578, 620, 653, 693, 719, 791, 830, 832, 845, 909, 927, 966, 989, 1054, 1056, 1073, 1082, 1099, 1132, 1198, 1207, 1226, 1229, 1266, 1298, 1388, 1400, 1440, 1479, 1485, 1521, 1592, 1602, 1635, 1785, 3148, 3150, 3158, 3164, 3171, 3235, 3248, 3607, 3754
Zero-point energy: 104.1 kcal/mol
Entropy at 298.15 K (vibrations below 60 cm^-1 counted as 60): 426.8 J/(mol K)
Rotational constants (GHz): 3.136, 0.476, 0.427

### NC(=O)c1ncc(CO)cn1, C6H7N3O2

Vibrational wavenumbers, cm⁻¹: 29, 48, 82, 164, 218, 265, 291, 333, 350, 406, 419, 494, 505, 620, 632, 656, 715, 730, 843, 856, 944, 997, 1002, 1055, 1080, 1100, 1200, 1209, 1228, 1265, 1292, 1369, 1389, 1415, 1436, 1477, 1514, 1596, 1606, 1638, 1787, 3031, 3100, 3158, 3182, 3605, 3751, 3834
Zero-point energy: 85.7 kcal/mol
Entropy at 298.15 K (vibrations below 60 cm^-1 counted as 60): 418.1 J/(mol K)
Rotational constants (GHz): 3.387, 0.587, 0.512

### NC(=O)c1ncc(O)cn1, C5H5N3O2

Vibrational wavenumbers, cm⁻¹: 46, 98, 201, 249, 317, 340, 364, 381, 427, 499, 506, 590, 616, 650, 714, 725, 837, 865, 933, 963, 1050, 1098, 1185, 1222, 1255, 1282, 1316, 1394, 1448, 1492, 1600, 1614, 1639, 1786, 3145, 3189, 3608, 3754, 3830
Zero-point energy: 67.5 kcal/mol
Entropy at 298.15 K (vibrations below 60 cm^-1 counted as 60): 382.7 J/(mol K)
Rotational constants (GHz): 3.971, 0.846, 0.698

### NCc1cnc(CN)nc1, C6H10N4

Vibrational wavenumbers, cm⁻¹: 23, 43, 92, 181, 206, 251, 267, 346, 368, 406, 466, 498, 606, 657, 729, 785, 844, 853, 911, 937, 962, 1000, 1001, 1054, 1078, 1134, 1169, 1181, 1210, 1253, 1284, 1302, 1313, 1376, 1397, 1416, 1441, 1475, 1490, 1519, 1603, 1642, 1662, 1678, 2994, 3041, 3066, 3118, 3153, 3179, 3502, 3504, 3581, 3594
Zero-point energy: 105.6 kcal/mol
Entropy at 298.15 K (vibrations below 60 cm^-1 counted as 60): 410.1 J/(mol K)
Rotational constants (GHz): 3.703, 0.718, 0.632

### NCc1cnc(F)nc1, C5H6FN3

Vibrational wavenumbers, cm⁻¹: 45, 112, 208, 249, 337, 411, 425, 491, 520, 592, 662, 766, 810, 850, 894, 964, 1002, 1006, 1055, 1080, 1181, 1224, 1262, 1301, 1315, 1350, 1416, 1441, 1482, 1520, 1619, 1644, 1662, 2997, 3067, 3170, 3195, 3506, 3596
Zero-point energy: 72.1 kcal/mol
Entropy at 298.15 K (vibrations below 60 cm^-1 counted as 60): 365.2 J/(mol K)
Rotational constants (GHz): 4.916, 0.990, 0.858

### NCc1ncc(C(=O)O)cn1, C6H7N3O2

Vibrational wavenumbers, cm⁻¹: 22, 63, 84, 154, 225, 237, 292, 348, 400, 422, 483, 527, 601, 631, 654, 727, 767, 784, 844, 914, 930, 991, 1012, 1054, 1131, 1137, 1173, 1215, 1225, 1277, 1302, 1375, 1391, 1400, 1421, 1476, 1489, 1598, 1642, 1678, 1807, 3042, 3120, 3193, 3198, 3506, 3586, 3776
Zero-point energy: 86.2 kcal/mol
Entropy at 298.15 K (vibrations below 60 cm^-1 counted as 60): 414.0 J/(mol K)
Rotational constants (GHz): 3.462, 0.584, 0.507